Bond strengths (computed, gas phase, 298.15 K, some bonds left out, machine-learned potential, ±2 kJ/mol):

**C=C(C1CCCCC1)N(C)C**

| bond | radicals formed | bond dissociation enthalpy (kJ/mol) |
| --- | --- | --- |
| C-C | C=[C]N(C)C + [CH]1CCCCC1 | 395 |
| C-N | C=[C]C1CCCCC1 + C[N]C | 380 |
| C-N | C=C([N]C)C1CCCCC1 + methyl radical, [CH3] | 286 |
| C-H | [CH]=C(C1CCCCC1)N(C)C + hydrogen atom, [H] | 467 |
| C-H | C=C([C]1CCCCC1)N(C)C + hydrogen atom, [H] | 367 |
| C-H | C=C(C1[CH]CCCC1)N(C)C + hydrogen atom, [H] | 414 |
| C-H | C=C(C1C[CH]CCC1)N(C)C + hydrogen atom, [H] | 414 |
| C-H | C=C(C1CC[CH]CC1)N(C)C + hydrogen atom, [H] | 415 |
| C-H | [CH2]N(C)C(=C)C1CCCCC1 + hydrogen atom, [H] | 389 |

**C=C(C=O)C(=NO)c1nc[nH]n1**

| bond | radicals formed | bond dissociation enthalpy (kJ/mol) |
| --- | --- | --- |
| C-C | C=[C]C(=NO)c1nc[nH]n1 + formyl radical, [CH]=O | 366 |
| C-C | C=[C]C=O + ON=[C]c1nc[nH]n1 | 462 |
| N-O | C=C(C=O)C(=[N])c1nc[nH]n1 + hydroxyl radical, [OH] | 270 |
| C-C | C=C([C]=NO)C=O + [c]1nc[nH]n1 | 482 |
| C-H | [CH]=C(C=O)C(=NO)c1nc[nH]n1 + hydrogen atom, [H] | 473 |
| C-H | C=C([C]=O)C(=NO)c1nc[nH]n1 + hydrogen atom, [H] | 381 |
| O-H | C=C(C=O)C(=N[O])c1nc[nH]n1 + hydrogen atom, [H] | 353 |
| C-H | C=C(C=O)C(=NO)c1n[c][nH]n1 + hydrogen atom, [H] | 501 |
| N-H | C=C(C=O)C(=NO)C1=N[N]C=N1 + hydrogen atom, [H] | 431 |

**C=C(C=O)c1nnno1**

| bond | radicals formed | bond dissociation enthalpy (kJ/mol) |
| --- | --- | --- |
| C-H | [CH]=C(C=O)c1nnno1 + hydrogen atom, [H] | 478 |
| C-H | C=C([C]=O)c1nnno1 + hydrogen atom, [H] | 387 |